Bonds broken and formed, computed (gas phase, 298.15 K, bond dissociation enthalpies in kcal/mol, from a machine-learned potential, ±0.6 kcal/mol):

CS(=O)COP(=O)(O)OP(=O)(O)O + hydrogen sulfide (S) -> CS(=O)CS + O=P(O)(O)OP(=O)(O)O: ΔH -2.2 kcal/mol
  broken: C-O in CS(=O)COP(=O)(O)OP(=O)(O)O 102.2, S-H in hydrogen sulfide (S) 90.9
  formed: C-S in CS(=O)CS 75.6, O-H in O=P(O)(O)OP(=O)(O)O 119.7